# Isomers (calculated, gas phase, 298.15 K, from a machine-learned potential, ±0.013 eV)

## C16H20N2OS2

| isomer | relative enthalpy (eV) |
| --- | --- |
| CC(=O)Nc1ccc(/N=C/[C@@H]2CS[C@@H]3CCCS[C@@H]23)cc1 | 0.000 |
| CC(=O)Nc1ccc(/N=C/[C@@H]2CS[C@H]3CCCS[C@H]23)cc1 | 0.007 |
| CC(=O)Nc1ccc(/N=C/[C@@H]2CS[C@H]3CCCS[C@@H]23)cc1 | 0.032 |
| CC(=O)Nc1ccc(/N=C/[C@@H]2CS[C@@H]3CCCS[C@H]23)cc1 | 0.069 |

## C10H14BrN5O2S

| isomer | relative enthalpy (eV) |
| --- | --- |
| CS[C@@H](Br)[C@H](C)c1nc(C)c(N(C)c2nnno2)o1 | 0.000 |
| CS[C@@H](Br)[C@@H](C)c1nc(C)c(N(C)c2nnno2)o1 | 0.015 |

## C6H10N4O

| isomer | relative enthalpy (eV) |
| --- | --- |
| CC(=O)Nc1cc(CN)[nH]n1 | 0.000 |
| CN(C)c1cc(C(N)=O)[nH]n1 | 0.245 |
| CN(C)c1cc(C(N)=O)n[nH]1 | 0.282 |